Calculated geometry (isolated molecules, Å, at the energy minimum)

9
C3H4S2
H 0.946 1.778 1.163
H -1.888 -0.108 1.071
S -1.138 -1.192 1.303
C 0.330 0.419 -0.585
C 0.372 -0.525 0.560
S -0.136 0.640 -2.220
H -0.340 -0.658 -2.472
C 0.704 0.925 0.560
H 1.151 -1.280 0.620
SMILES: SC1=C[C@H]1S

37
C11H23N3
H 0.538 -4.776 -0.565
H 1.356 0.432 0.879
H -0.361 -3.400 1.819
H 1.212 -2.223 -1.821
H -2.409 0.646 2.337
C -1.027 -0.591 1.282
C -0.802 -2.893 0.960
H -1.950 2.735 1.219
H -2.538 -1.834 0.803
H -0.874 -0.653 -0.855
H -1.343 -3.644 0.381
H 0.409 4.477 -0.827
C 0.292 -2.189 0.115
H -0.315 -0.520 2.117
N -0.863 1.977 -0.380
C 0.926 0.279 -0.117
N 1.159 -4.153 -1.067
H -0.423 -2.877 -1.773
C 1.550 2.695 -0.327
H 2.547 2.296 -0.534
C 1.370 4.016 -1.060
C -1.958 0.599 1.344
H -1.077 2.885 -0.762
N -1.742 -1.859 1.430
H 1.502 2.856 0.754
H 2.145 4.729 -0.783
C -0.197 -0.741 0.002
H 1.419 3.870 -2.140
C -1.257 1.916 1.026
H 1.737 -0.118 -0.732
H -2.764 0.467 0.616
H 1.325 -4.581 -1.967
C 0.532 -2.842 -1.231
H 0.535 1.533 -1.803
H -0.409 2.061 1.708
C 0.519 1.630 -0.712
H 1.237 -2.203 0.666
SMILES: CC[C@H]1C[C@H]2[C@H](CN)CN[C@@H]2CCN1